Reaction enthalpies from bond strengths (calculated, gas phase, 298.15 K, bond dissociation enthalpies in kJ/mol, machine-learned potential, ±2 kJ/mol)

CCNC(=O)NCOC + BrBr -> CBr + COCNC(=O)NCBr
Broken: C-C in CCNC(=O)NCOC 352.0, Br-Br in BrBr 192.5
Formed: C-Br in CBr 293.5, C-Br in COCNC(=O)NCBr 273.4
ΔH = 544.5 - 566.9 = -22.4 kJ/mol